Computed geometry (gas phase, Å, at the energy minimum)

11
C3H6BF
B -0.0800 0.5124 0.2852
H -2.4214 -0.7010 -0.3078
C 1.3381 1.0969 0.5700
H -1.7714 -2.1983 -1.1657
H 1.4424 2.0908 0.1228
C -1.5656 -1.2661 -0.6547
H 1.4878 1.2317 1.6461
H 0.5146 -1.4082 -0.8106
H -1.0140 1.1497 0.6714
F 2.3859 0.3055 0.0924
C -0.3165 -0.8135 -0.4492
SMILES: C=CBCF